Computed bonds broken and formed (isolated molecules, 298.15 K, bond dissociation enthalpies in kJ/mol, ±3 kJ/mol):

CC(C)(C)C1CCCC(C(N)=O)N1 + O -> CO + CC(C)C1CCCC(C(N)=O)N1: ΔH 68 kJ/mol
  broken: C-C in CC(C)(C)C1CCCC(C(N)=O)N1 359, O-H in O 496
  formed: C-O in CO 384, C-H in CC(C)C1CCCC(C(N)=O)N1 403

N#Cc1ccc(Cc2ccccc2)nn1 + F -> FCc1ccccc1 + N#Cc1cccnn1: ΔH 77 kJ/mol
  broken: C-C in N#Cc1ccc(Cc2ccccc2)nn1 381, F-H in F 570
  formed: C-F in FCc1ccccc1 414, C-H in N#Cc1cccnn1 460